**Isomers, calculated (isolated molecules, 298.15 K, ±0.2 kcal/mol)**

**C10H21N3O**

isomer                                    ΔH relative to the lowest isomer listed (kcal/mol)
CC(C)NN[C@H]1C[C@@H](C)[C@H](C(N)=O)C1    0.2
CC(C)NN[C@@H]1C[C@@H](C)[C@H](C(N)=O)C1   1.4
CC(C)NN[C@@H]1C[C@@H](C)[C@@H](C(N)=O)C1  1.5
CC(C)NN[C@@H]1C[C@H](C)[C@H](C(N)=O)C1    0.0

**C9H17ClO3S**

isomer                                      ΔH relative to the lowest isomer listed (kcal/mol)
C[C@@H](Cl)[C@H]1CCOC[C@H](S(C)(=O)=O)C1    1.8
C[C@@H](Cl)[C@@H]1CCOC[C@H](S(C)(=O)=O)C1   1.1
C[C@@H](Cl)[C@@H]1CCOC[C@@H](S(C)(=O)=O)C1  1.2
C[C@@H](Cl)[C@H]1CCOC[C@@H](S(C)(=O)=O)C1   0.0

**C10H16FN3O3S**

isomer                                           ΔH relative to the lowest isomer listed (kcal/mol)
NC(=O)CC[C@@]12C[C@@]3(NO)CCS[C@]31N[C@H](F)O2   0.1
NC(=O)CC[C@@]12C[C@@]3(NO)CCS[C@]31N[C@@H](F)O2  0.0